**Enthalpies of isomers, calculated (isolated molecules, 298.15 K, ±0.8 kJ/mol)**

C5H8BNO3

isomer: ΔH relative to the lowest isomer listed (kJ/mol)
NC(=O)/C=C/C=C/B(O)O: 0.0
NC(=O)/C=C\C=C\B(O)O: 5.2
NC(=O)/C=C/C=C\B(O)O: 9.2
NC(=O)/C=C\C=C/B(O)O: 14.6

C5H9NO2S

CO/C=N/C(=O)CSC: 0.0
CO/C=N\C(=O)CSC: 19.9